Relaxed molecules: calculated positions (Å); atoms in the order of the SMILES, hydrogens last

atom x y z
O1 0.007 -1.641 -1.657
C2 0.611 -1.096 -0.777
O3 1.875 -1.473 -0.428
C4 0.151 0.063 0.067
N5 -1.155 0.522 -0.343
C6 -1.233 1.211 -1.563
Cl7 -0.231 2.769 -1.618
B8 0.194 -0.251 1.634
O9 1.156 -0.993 2.226
O10 -0.783 0.323 2.380
H11 2.111 -2.200 -1.018
H12 0.921 0.841 -0.078
H13 -1.628 0.996 0.410
H14 -0.843 0.617 -2.380
H15 -2.246 1.534 -1.761
H16 1.783 -1.352 1.592
H17 -0.688 0.130 3.315

SMILES: O=C(O)[C@@H](NCCl)B(O)O


atom x y z
C1 -2.851 2.899 -2.088
C2 -1.585 2.992 -1.693
C3 -1.142 3.342 -0.302
C4 -2.259 3.689 0.575
N5 -3.168 3.932 1.248
S6 -0.127 2.012 0.437
C7 -1.329 0.740 0.477
C8 -1.091 -0.581 0.520
C9 0.184 -1.293 0.530
C10 0.213 -2.619 0.083
C11 1.388 -3.350 0.046
C12 2.588 -2.778 0.477
N13 3.785 -3.488 0.392
C14 2.569 -1.465 0.948
C15 1.388 -0.738 0.976
H16 -3.674 3.097 -1.415
H17 -3.088 2.623 -3.105
H18 -0.770 2.782 -2.374
H19 -0.455 4.189 -0.329
H20 -2.353 1.092 0.494
H21 -1.973 -1.210 0.533
H22 -0.707 -3.083 -0.250
H23 1.381 -4.370 -0.316
H24 4.503 -3.172 1.021
H25 3.681 -4.489 0.423
H26 3.485 -1.013 1.304
H27 1.410 0.260 1.391

SMILES: C=C[C@@H](C#N)S/C=C\c1ccc(N)cc1